Reaction enthalpies from bond strengths (calculated, gas phase, 298.15 K, bond dissociation enthalpies in kJ/mol, from a machine-learned potential, ±1.8 kJ/mol)

BrC1COO1 + chlorine, ClCl → ClC1(Br)COO1 + hydrogen chloride, Cl
Broken: C-H in BrC1COO1 400.6, Cl-Cl in chlorine, ClCl 242.0
Formed: C-Cl in ClC1(Br)COO1 324.4, H-Cl in hydrogen chloride, Cl 431.1
ΔH = 642.6 - 755.5 = -112.9 kJ/mol